Enthalpies of isomers, computed (isolated molecules, 298.15 K)

**C4H8O2S (±0.007 eV)**

isomer,ΔH relative to the lowest isomer listed (eV)
O[C@@H]1CO[C@H](S)C1,0.000
O[C@@H]1CO[C@@H](S)C1,0.008

**C17H25N5O2 (±0.015 eV)**

isomer,ΔH relative to the lowest isomer listed (eV)
CO[C@@H]1CCc2c(c(CNC3CCCC3)nc3nn[nH]c23)[C@@H]1CO,0.000
CO[C@@H]1CCc2c(c(CNC3CCCC3)nc3nn[nH]c23)[C@H]1CO,0.195

**C12H19F3N2O3S (±0.013 eV)**

isomer,ΔH relative to the lowest isomer listed (eV)
COC(=O)CS[C@@]12CCC[C@@]1(OC(F)(F)F)C[C@H](NN)C2,0.312
COC(=O)CS[C@@]12CCC[C@]1(OC(F)(F)F)C[C@@H](NN)C2,0.032
COC(=O)CS[C@@]12CCC[C@@]1(OC(F)(F)F)C[C@@H](NN)C2,0.304
COC(=O)CS[C@@]12CCC[C@]1(OC(F)(F)F)C[C@H](NN)C2,0.000

**C19H33BO2S2 (±0.015 eV)**

isomer,ΔH relative to the lowest isomer listed (eV)
C[C@@H]1CC[C@@H]2CC[C@@H]3[C@H](B(O)O)CC[C@H](S[C@@H]4CCCSC4)[C@@]23C1,0.127
C[C@@H]1CC[C@H]2CC[C@@H]3[C@@H](B(O)O)CC[C@@H](S[C@H]4CCCSC4)[C@]23C1,0.000

**C7H15NO (±0.018 eV)**

isomer,ΔH relative to the lowest isomer listed (eV)
N[C@@H](CCO)C1CCC1,0.821
CC(C)(C)[C@@H](N)CC=O,0.000

**C6H9F3O3 (±0.02 eV)**

isomer,ΔH relative to the lowest isomer listed (eV)
COC(=O)CCCOC(F)(F)F,0.417
CC(=O)OC[C@@H](O)CC(F)(F)F,0.244
O=C(O)[C@@H](CCCO)C(F)(F)F,0.173
O=CC[C@@H](CCO)OC(F)(F)F,1.073
COC[C@@H](CC=O)OC(F)(F)F,1.553
CC[C@@H](COC(F)(F)F)C(=O)O,0.032
OC[C@@H](COC(F)(F)F)[C@H]1CO1,2.125
CCCC(=O)OCOC(F)(F)F,0.378
COCC[C@@H](C(=O)O)C(F)(F)F,0.585
COC(=O)C[C@@H](O)CC(F)(F)F,0.276
O=C[C@@H](CCO)COC(F)(F)F,1.202
O=C(O)C[C@@H](CO)CC(F)(F)F,0.000

**C14H14N4O6 (±0.015 eV)**

isomer,ΔH relative to the lowest isomer listed (eV)
O=C(O)[C@@H]1[C@@H]2Cc3nocc3[C@@H]2[C@H](OCc2ncc[nH]2)[C@H]1[N+](=O)[O-],0.089
O=C(O)[C@@H]1[C@@H]2Cc3nocc3[C@@H]2[C@H](OCc2ncc[nH]2)[C@@H]1[N+](=O)[O-],0.207
O=C(O)[C@@H]1[C@@H]2Cc3nocc3[C@@H]2[C@@H](OCc2ncc[nH]2)[C@H]1[N+](=O)[O-],0.000

**C6H11NSi (±0.016 eV)**

isomer,ΔH relative to the lowest isomer listed (eV)
C#CCN(C)/C=C/[SiH3],3.176
C[Si](C)(C)/C=C\C#N,0.000
CC#CC/C([SiH3])=N/C,2.908